# Computed proton affinities (isolated molecules, 298.15 K, from a machine-learned potential, ±0.5 kcal/mol)

## CCNC(=O)CON=O

ion formed	atom	proton affinity (kcal/mol)
CCNC(=[OH+])CON=O	O	210.5

## COc1cncc(CO)c1

ion formed	atom	proton affinity (kcal/mol)
COc1c[nH+]cc(CO)c1	N	229.1
COc1cncc(C[OH2+])c1	O	187.6
C[OH+]c1cncc(CO)c1	O	184.4

## COc1ccc(C2CC=CCC2)cc1

ion formed	atom	proton affinity (kcal/mol)
C[OH+]c1ccc(C2CC=CCC2)cc1	O	190.5

## CN(C)COc1ccco1

ion formed	atom	proton affinity (kcal/mol)
C[NH+](C)COc1ccco1	N	225.1